## Tautomeric equilibria (computed, isolated molecules, 298.15 K, ±0.6 kcal/mol)

tautomer A: tautomer B, ΔH (A to B) (kcal/mol), ΔG (A to B) (kcal/mol), B at equilibrium (%)
- CC(=O)c1c[nH]c2cc(C)ccc12: CC(=O)C1C=Nc2cc(C)ccc21, 14.8, 14.8, <1
- CC(=O)c1c[nH]c2cc(C)ccc12: C=C(O)c1c[nH]c2cc(C)ccc12, 13.9, 14.5, <1
- CC(=O)c1c[nH]c2cc(C)ccc12: CC(O)=C1C=Nc2cc(C)ccc21, 15.6, 15.8, <1
- CC(=O)c1c[nH]c2cc(C)ccc12: C=C(O)C1C=Nc2cc(C)ccc21, 26.4, 27.0, <1
- CC(=O)c1c[nH]c2cc(C3CC3)ccc12: CC(O)=C1C=Nc2cc(C3CC3)ccc21, 15.4, 15.6, <1
- CC(=O)c1c[nH]c2cc(C3CC3)ccc12: CC(=O)C1C=Nc2cc(C3CC3)ccc21, 14.8, 14.8, <1
- CC(=O)c1c[nH]c2cc(C3CC3)ccc12: C=C(O)c1c[nH]c2cc(C3CC3)ccc12, 14.6, 15.0, <1
- CC(=O)c1c[nH]c2cc(C3CC3)ccc12: C=C(O)C1C=Nc2cc(C3CC3)ccc21, 26.3, 26.9, <1
- CC(=O)c1c[nH]c2cc(C=O)ccc12: CC(O)=C1C=Nc2cc(C=O)ccc21, 16.4, 16.4, <1
- CC(=O)c1c[nH]c2cc(C=O)ccc12: CC(=O)C1C=Nc2cc(C=O)ccc21, 16.6, 16.5, <1
- CC(=O)c1c[nH]c2cc(C=O)ccc12: C=C(O)C1=C2C=CC(C=O)C=C2N=C1, 49.2, 49.2, <1
- CC(=O)c1c[nH]c2cc(C=O)ccc12: C=C(O)C1C=Nc2cc(C=O)ccc21, 27.7, 28.2, <1
- CC(=O)c1c[nH]c2cc(Cl)ccc12: C=C(O)c1c[nH]c2cc(Cl)ccc12, 13.8, 14.4, <1
- CC(=O)c1c[nH]c2cc(Cl)ccc12: C=C(O)C1C=Nc2cc(Cl)ccc21, 26.7, 27.3, <1
- CC(=O)c1c[nH]c2cc(Cl)ccc12: CC(=O)C1C=Nc2cc(Cl)ccc21, 15.6, 15.5, <1
- CC(=O)c1c[nH]c2cc(Cl)ccc12: CC(O)=C1C=Nc2cc(Cl)ccc21, 15.9, 16.0, <1
- CC(=O)c1c[nH]c2cc(F)ccc12: CC(=O)C1C=Nc2cc(F)ccc21, 15.3, 15.2, <1
- CC(=O)c1c[nH]c2cc(F)ccc12: C=C(O)c1c[nH]c2cc(F)ccc12, 13.9, 14.5, <1
- CC(=O)c1c[nH]c2cc(F)ccc12: CC(O)=C1C=Nc2cc(F)ccc21, 15.7, 15.9, <1
- CC(=O)c1c[nH]c2cc(F)ccc12: C=C(O)C1C=Nc2cc(F)ccc21, 27.2, 27.6, <1
- CC(=O)c1c[nH]c2cc(O)ccc12: CC(=O)C1=CN=C2C=C(O)CC=C12, 27.6, 27.4, <1
- CC(=O)c1c[nH]c2cc(O)ccc12: C=C(O)C1=CN=C2CC(O)=CC=C12, 44.9, 45.1, <1
- CC(=O)c1c[nH]c2cc(O)ccc12: CC(=O)c1c[nH]c2c1C=CC(=O)C2, 12.2, 11.7, <1
- CC(=O)c1c[nH]c2cc(O)ccc12: CC(=O)C1=CN=C2CC(O)=CC=C12, 29.6, 29.2, <1
- CC(=O)c1c[nH]c2cc(S)ccc12: C=C(O)C1=CN=C2C=C(S)C=CC12, 50.7, 51.7, <1
- CC(=O)c1c[nH]c2cc(S)ccc12: CC(O)=C1C=Nc2cc(S)ccc21, 15.6, 15.9, <1
- CC(=O)c1c[nH]c2cc(S)ccc12: CC(=O)C1C=Nc2cc(S)ccc21, 15.1, 15.3, <1
- CC(=O)c1c[nH]c2cc(S)ccc12: C=C(O)c1c[nH]c2c1C=CC(=S)C2, 33.4, 34.4, <1
- CC(=O)c1c[nH]c2cc([N+](=O)[O-])ccc12: C=C(O)c1c[nH]c2cc([N+](=O)[O-])ccc12, 13.4, 13.9, <1
- CC(=O)c1c[nH]c2cc([N+](=O)[O-])ccc12: CC(O)=C1C=Nc2cc([N+](=O)[O-])ccc21, 16.5, 16.6, <1
- CC(=O)c1c[nH]c2cc([N+](=O)[O-])ccc12: CC(=O)C1C=Nc2cc([N+](=O)[O-])ccc21, 17.0, 16.9, <1
- CC(=O)c1c[nH]c2cc([N+](=O)[O-])ccc12: C=C(O)C1C=Nc2cc([N+](=O)[O-])ccc21, 27.8, 28.3, <1